**Tautomers (computed, isolated molecules, 298.15 K, ±3 kJ/mol)**

| tautomer A | tautomer B | ΔH (A to B) (kJ/mol) | ΔG (A to B) (kJ/mol) |
| --- | --- | --- | --- |
| CC(CCC#N)OC(O)=Cc1ccc(F)cc1 | CC(CCC#N)OC(=O)Cc1ccc(F)cc1 | -94 | -95 |